# Geometry of COCCOC(=O)/C=C\c1ccc(C)cc1, C13H16O3 (computed, gas phase, Å, at the energy minimum)

Rotational constants (GHz): 0.800, 0.367, 0.282

32
COCCOC(=O)/C=C\c1ccc(C)cc1
C 0.2127 -0.7277 3.7613
H 0.9413 -0.5958 0.2730
O -1.2825 -2.8000 1.7362
H 1.2070 -1.1233 3.9461
H -0.6651 1.3442 1.4118
H 1.1014 3.9085 -1.9056
H 2.7515 3.3144 -1.7836
C 0.2253 -0.2058 -3.0138
C -1.2772 -2.1757 0.7021
H -0.2025 -0.7369 -3.8546
H -1.0947 -3.8303 -0.6447
H 0.6643 1.5451 -4.1676
C 0.8578 -0.1337 -0.7006
C -2.0523 -0.2322 1.7966
H -0.0964 -2.8193 -2.4970
H -0.0618 -0.0506 4.5757
H -0.4934 -1.5573 3.7156
H 1.9609 3.4097 -3.3590
H -2.9232 0.3769 1.5620
C 0.7160 1.0822 -3.1906
C 1.8062 3.1790 -2.3068
C -0.8703 -2.7743 -0.5890
O -1.7054 -0.9079 0.5828
O 0.2744 -0.0274 2.5322
H -1.2436 1.2612 3.0895
C -0.9121 0.6670 2.2285
C 1.2859 1.7810 -2.1287
H -2.3132 -0.9633 2.5577
C -0.2569 -2.1886 -1.6286
H 1.8232 1.6570 -0.0522
C 1.3588 1.1460 -0.8868
C 0.2638 -0.8223 -1.7618